Heats of reaction, calculated (isolated molecules, 298.15 K, ±3 kJ/mol)

reaction: type, heat of reaction (kJ/mol)
- COC1CCCC([N+](=O)[O-])O1 + chlorine (ClCl) = COC1CCCC(Cl)([N+](=O)[O-])O1 + hydrogen chloride (Cl): chlorination of a saturated carbon, -112.2
- COC1CCCC([N+](=O)[O-])O1 + 3 hydrogen ([H][H]) = COC1CCCC(N)O1 + 2 water (O): reduction of the nitro group with hydrogen, -459.8
- COC1CCCC([N+](=O)[O-])O1 + chlorine (ClCl) = COC1(Cl)CCCC([N+](=O)[O-])O1 + hydrogen chloride (Cl): chlorination of a saturated carbon, -137.6